Calculated forces (±0.009 eV/Å), one bond to hydrogen stretched or pressed. Atoms in the order of the SMILES, hydrogens last

| molecule | bond | relaxed length (Å) | length (Å) | force on H, away from its neighbour (eV/Å) | energy above the relaxed shape (eV) |
| --- | --- | --- | --- | --- | --- |
| CC(=O)O[C@@H](N)CN(C)C | C10–H24 | 1.088 | 1.306 | -3.958 | 0.530 |
| C/N=C(/CCC#N)COC | C1–H12 | 1.091 | 1.418 | -4.341 | 0.968 |